# Reaction enthalpies from bond strengths, computed (isolated molecules, 298.15 K, bond dissociation enthalpies in kcal/mol, from a machine-learned potential, ±0.5 kcal/mol)

NCc1ccnc(F)n1 + N -> NCc1ccnc(N)n1 + F
Broken: C-F in NCc1ccnc(F)n1 129.5, N-H in N 107.2
Formed: C-N in NCc1ccnc(N)n1 110.7, F-H in F 136.3
ΔH = 236.7 - 247.0 = -10.3 kcal/mol

NCc1ccnc(N)n1 + F -> NCc1ccnc(F)n1 + N
Broken: C-N in NCc1ccnc(N)n1 110.7, F-H in F 136.3
Formed: C-F in NCc1ccnc(F)n1 129.5, N-H in N 107.2
ΔH = 247.0 - 236.7 = 10.3 kcal/mol

NCc1nccc(O)n1 + CCl -> C + NCc1ncc(Cl)c(O)n1
Broken: H-C in NCc1nccc(O)n1 116.4, C-Cl in CCl 83.6
Formed: H-C in C 104.7, C-Cl in NCc1ncc(Cl)c(O)n1 96.9
ΔH = 200.0 - 201.6 = -1.6 kcal/mol